**Computed isomers of C16H18FN3O2S (isolated molecules, 298.15 K, ±0.3 kcal/mol)**

| isomer | ΔH relative to the lowest isomer listed (kcal/mol) |
| --- | --- |
| CN[C@H]1CCc2c(F)ccc(N[C@@H](O)c3ccc(S)nc3)c2O1 | 0.0 |
| CN[C@H]1CCc2c(F)ccc(N[C@H](O)c3ccc(S)nc3)c2O1 | 1.4 |